## Calculated heats of reaction (isolated molecules, 298.15 K, ±0.6 to 1.3 kcal/mol)

{"reaction": "CC(=O)C1CCCC(OCc2ccccc2)CC1 + ClCl (chlorine) → CC(=O)C1CCCC(OCc2ccc(Cl)cc2)CC1 + Cl (hydrogen chloride)", "heat_of_reaction_kcal_per_mol": -29.1}
{"reaction": "CC(=O)C1CCCC(OCc2ccccc2)CC1 + ClCl (chlorine) → CC(=O)C1CCCC(OCc2ccccc2Cl)CC1 + Cl (hydrogen chloride)", "heat_of_reaction_kcal_per_mol": -29.6}
{"reaction": "CC(=O)C1CCCC(OCc2ccccc2)CC1 + ClCl (chlorine) → CC(=O)C1CCC(Cl)C(OCc2ccccc2)CC1 + Cl (hydrogen chloride)", "heat_of_reaction_kcal_per_mol": -30.6}
{"reaction": "CC(=O)C1CCCC(OCc2ccccc2)CC1 + ClCl (chlorine) → CC(=O)C1CCCC(OCc2ccccc2)C(Cl)C1 + Cl (hydrogen chloride)", "heat_of_reaction_kcal_per_mol": -30.5}
{"reaction": "CC(=O)C1CCCC1B(O)OCSc1cnc2c(n1)CCCCC2 + [H][H] (hydrogen) → CC(O)C1CCCC1B(O)OCSc1cnc2c(n1)CCCCC2", "heat_of_reaction_kcal_per_mol": -6.1}
{"reaction": "CC(=O)C1CCCC1B(O)OCSc1cnc2c(n1)CCCCC2 + O (water) → CC(O)(O)C1CCCC1B(O)OCSc1cnc2c(n1)CCCCC2", "heat_of_reaction_kcal_per_mol": -2.4}
{"reaction": "CC(=O)C1CCCC1B(O)OCSc1cnc2c(n1)CCCCC2 + NO (hydroxylamine) → CC(=NO)C1CCCC1B(O)OCSc1cnc2c(n1)CCCCC2 + O (water)", "heat_of_reaction_kcal_per_mol": -1.3}
{"reaction": "CC(=O)C1CCCC1B(O)OCSc1cnc2c(n1)CCCCC2 + CO (methanol) → COC(C)(O)C1CCCC1B(O)OCSc1cnc2c(n1)CCCCC2", "heat_of_reaction_kcal_per_mol": -1.1}
{"reaction": "CC(=O)C1CCCCC(C(=O)Nc2cccc3ccncc23)CS1 + O (water) → CC(O)(O)C1CCCCC(C(=O)Nc2cccc3ccncc23)CS1", "heat_of_reaction_kcal_per_mol": -4.4}
{"reaction": "CC(=O)C1CCCCC(C(=O)Nc2cccc3ccncc23)CS1 + O[N+](=O)[O-] (nitric acid) → CC(=O)C1CCCCC(C(=O)Nc2cccc3c([N+](=O)[O-])cncc23)CS1 + O (water)", "heat_of_reaction_kcal_per_mol": -24.5}
{"reaction": "CC(=O)C1CCCCC(C(=O)Nc2cccc3ccncc23)CS1 + ClCl (chlorine) → CC(=O)C1CCCCC(C(=O)Nc2cccc3ccncc23)C(Cl)S1 + Cl (hydrogen chloride)", "heat_of_reaction_kcal_per_mol": -27.7}
{"reaction": "CC(=O)C1CCCCC(C(=O)Nc2cccc3ccncc23)CS1 + ClCl (chlorine) → CC(=O)C1CCCCC(C(=O)Nc2c(Cl)ccc3ccncc23)CS1 + Cl (hydrogen chloride)", "heat_of_reaction_kcal_per_mol": -26.4}
{"reaction": "CC(=O)C1CCCCC(C(=O)Nc2snnc2Br)C1 + CN (methylamine) → CN=C(C)C1CCCCC(C(=O)Nc2snnc2Br)C1 + O (water)", "heat_of_reaction_kcal_per_mol": 4.7}
{"reaction": "CC(=O)C1CCCCC(C(=O)Nc2snnc2Br)C1 + ClCl (chlorine) → CC(=O)C1CC(Cl)CCC(C(=O)Nc2snnc2Br)C1 + Cl (hydrogen chloride)", "heat_of_reaction_kcal_per_mol": -27.1}
{"reaction": "CC(=O)C1CCCCC(C(=O)Nc2snnc2Br)C1 + ClCl (chlorine) → CC(=O)C1CCCCC(Cl)(C(=O)Nc2snnc2Br)C1 + Cl (hydrogen chloride)", "heat_of_reaction_kcal_per_mol": -25.3}
{"reaction": "CC(=O)C1CCCCC(C(=O)Nc2snnc2Br)C1 + [H][H] (hydrogen) → CC(O)C1CCCCC(C(=O)Nc2snnc2Br)C1", "heat_of_reaction_kcal_per_mol": -8.1}
{"reaction": "CC(=O)C1CCCCC2CSCC21Oc1ccoc1 + ClCl (chlorine) → CC(=O)C1CCCCC2(Cl)CSCC12Oc1ccoc1 + Cl (hydrogen chloride)", "heat_of_reaction_kcal_per_mol": -29.2}
{"reaction": "CC(=O)C1CCCCC2CSCC21Oc1ccoc1 + C (methane) → CC1CCCCC2CSCC12Oc1ccoc1 + CC=O (acetaldehyde)", "heat_of_reaction_kcal_per_mol": 8.4}
{"reaction": "CC(=O)C1CCCCC2CSCC21Oc1ccoc1 + ClCl (chlorine) → CC(=O)C1CCCCC2CSCC21Oc1coc(Cl)c1 + Cl (hydrogen chloride)", "heat_of_reaction_kcal_per_mol": -25.8}
{"reaction": "CC(=O)C1CCCCC2CSCC21Oc1ccoc1 + O (water) → CC(O)(O)C1CCCCC2CSCC21Oc1ccoc1", "heat_of_reaction_kcal_per_mol": -1.6}
{"reaction": "CC(=O)C1CCCCC2CSN(CCc3ccccc3)C21 + O[N+](=O)[O-] (nitric acid) → CC(=O)C1CCCCC2CSN(CCc3ccc([N+](=O)[O-])cc3)C21 + O (water)", "heat_of_reaction_kcal_per_mol": -28.3}
{"reaction": "CC(=O)C1CCCCC2CSN(CCc3ccccc3)C21 + [H][H] (hydrogen) → CC(O)C1CCCCC2CSN(CCc3ccccc3)C21", "heat_of_reaction_kcal_per_mol": -10.8}
{"reaction": "CC(=O)C1CCCCC2CSN(CCc3ccccc3)C21 + C#N (hydrogen cyanide) → CC(O)(C#N)C1CCCCC2CSN(CCc3ccccc3)C21", "heat_of_reaction_kcal_per_mol": -9.0}
{"reaction": "CC(=O)C1CCCCC2CSN(CCc3ccccc3)C21 + CN (methylamine) → CN=C(C)C1CCCCC2CSN(CCc3ccccc3)C21 + O (water)", "heat_of_reaction_kcal_per_mol": 2.2}
{"reaction": "CC(=O)C1CCCCCCC1 + ClCl (chlorine) → CC(=O)C1(Cl)CCCCCCC1 + Cl (hydrogen chloride)", "heat_of_reaction_kcal_per_mol": -31.8}
{"reaction": "CC(=O)C1CCCCCCC1 + CN (methylamine) → CN=C(C)C1CCCCCCC1 + O (water)", "heat_of_reaction_kcal_per_mol": 0.3}
{"reaction": "CC(=O)C1CCCCCCC1 + CO (methanol) → COC(C)(O)C1CCCCCCC1", "heat_of_reaction_kcal_per_mol": -7.0}
{"reaction": "CC(=O)C1CCCCCCC1 + C#N (hydrogen cyanide) → CC(O)(C#N)C1CCCCCCC1", "heat_of_reaction_kcal_per_mol": -10.7}
{"reaction": "CC(=O)C1CCCCNC1 + CN (methylamine) → CN=C(C)C1CCCCNC1 + O (water)", "heat_of_reaction_kcal_per_mol": 0.6}
{"reaction": "CC(=O)C1CCCCNC1 + ClCl (chlorine) → CC(=O)C1CNCCCC1Cl + Cl (hydrogen chloride)", "heat_of_reaction_kcal_per_mol": -31.9}
{"reaction": "CC(=O)C1CCCCNC1 + [H][H] (hydrogen) → CC(O)C1CCCCNC1", "heat_of_reaction_kcal_per_mol": -12.7}
{"reaction": "CC(=O)C1CCCCNC1 + O (water) → CC(O)(O)C1CCCCNC1", "heat_of_reaction_kcal_per_mol": -9.2}